# Deprotonation enthalpies, computed (isolated molecules, 298.15 K, ±0.02 eV)

## C[Si](C)(C)c1nc2c([nH]1)CC([N+](=O)[O-])C(COc1cnon1)CC2

| ion formed | atom | deprotonation enthalpy (eV) |
| --- | --- | --- |
| C[Si](C)(C)c1nc2c([n-]1)CC([N+](=O)[O-])C(COc1cnon1)CC2 | N | 14.486 |
| C[Si](C)(C)c1nc2c([nH]1)C[C-]([N+](=O)[O-])C(COc1cnon1)CC2 | C | 14.814 |

## C#Cc1nccc(NC(C)=O)n1

| ion formed | atom | deprotonation enthalpy (eV) |
| --- | --- | --- |
| C#Cc1nccc([N-]C(C)=O)n1 | N | 14.767 |
| C#Cc1nccc(NC([CH2-])=O)n1 | C | 15.413 |
| [C-]#Cc1nccc(NC(C)=O)n1 | C | 15.830 |

## CC(=O)Oc1cc(C(C)=O)cc(C(F)(F)F)c1

| ion formed | atom | deprotonation enthalpy (eV) |
| --- | --- | --- |
| [CH2-]C(=O)Oc1cc(C(C)=O)cc(C(F)(F)F)c1 | C | 15.185 |
| [CH2-]C(=O)c1cc(OC(C)=O)cc(C(F)(F)F)c1 | C | 15.282 |

## C#CCCOC(=N)CC(C)C

| ion formed | atom | deprotonation enthalpy (eV) |
| --- | --- | --- |
| [C-]#CCCOC(=N)CC(C)C | C | 16.316 |

## CSc1cccc(NCF)c1

| ion formed | atom | deprotonation enthalpy (eV) |
| --- | --- | --- |
| CSc1cccc([N-]CF)c1 | N | 15.323 |